# Calculated interaction energies of Cl and COC=O, Cl···O (isolated molecules, molecules kept rigid in the shapes that they have in contact, zero with the same shapes far apart, machine-learned potential, ±0.1 kcal/mol)

distance (Å): energy (kcal/mol)
- 2.79: -2.2
- 2.99: -5.5
- 3.19: -6.2
- 3.39: -5.8
- 3.59: -5.0
- 3.89: -3.8
- 4.19: -2.8
- 4.69: -1.6
- 5.19: -1.0
- 6.19: -0.4
- 7.19: -0.2
- 9.19: -0.1